Computed effects of one substituent (isolated molecules, 298.15 K, ±0.02 eV):

**Bond dissociation enthalpy**

{"substituent": "methyl", "molecule": "CCCC(C)O", "product": "[CH2]C(O)CCC + [H]", "bond_dissociation_enthalpy_ev": 4.428}
{"substituent": "hydroxymethyl", "molecule": "CC(O)CCCO", "product": "[CH2]C(O)CCCO + [H]", "bond_dissociation_enthalpy_ev": 4.434}
{"substituent": "isopropyl", "molecule": "CC(C)CCC(C)O", "product": "[CH2]C(O)CCC(C)C + [H]", "bond_dissociation_enthalpy_ev": 4.435}
{"substituent": "fluoro", "molecule": "CC(O)CCF", "product": "[CH2]C(O)CCF + [H]", "bond_dissociation_enthalpy_ev": 4.439}
{"substituent": "vinyl", "molecule": "C=CCCC(C)O", "product": "[CH2]C(O)CCC=C + [H]", "bond_dissociation_enthalpy_ev": 4.442}

**Deprotonation enthalpy**

{"substituent": "4-methylphenyl", "molecule": "Cc1ccc(CC(N)(O)[SiH3])cc1", "product": "Cc1ccc(CC([NH-])(O)[SiH3])cc1", "deprotonation_enthalpy_ev": 16.068}
{"substituent": "4-aminophenyl", "molecule": "Nc1ccc(CC(N)(O)[SiH3])cc1", "product": "[NH-]C(O)([SiH3])Cc1ccc(N)cc1", "deprotonation_enthalpy_ev": 16.124}
{"substituent": "2-furyl", "molecule": "NC(O)([SiH3])Cc1ccco1", "product": "[NH-]C(O)([SiH3])Cc1ccco1", "deprotonation_enthalpy_ev": 16.147}
{"substituent": "H", "molecule": "CC(N)(O)[SiH3]", "product": "CC([NH-])(O)[SiH3]", "deprotonation_enthalpy_ev": 16.227}
{"substituent": "methoxy", "molecule": "COCC(N)(O)[SiH3]", "product": "COCC([NH-])(O)[SiH3]", "deprotonation_enthalpy_ev": 16.256}

{"substituent": "ethynyl", "molecule": "C#CCC(=O)OCC(C)=O", "product": "C#C[CH-]C(=O)OCC(C)=O", "deprotonation_enthalpy_ev": 14.907}
{"substituent": "diazomethyl", "molecule": "CC(=O)COC(=O)CC=[N+]=[N-]", "product": "CC(=O)COC(=O)[CH-]C=[N+]=[N-]", "deprotonation_enthalpy_ev": 15.057}
{"substituent": "bromo", "molecule": "CC(=O)COC(=O)CBr", "product": "CC(=O)COC(=O)[CH-]Br", "deprotonation_enthalpy_ev": 15.232}
{"substituent": "hydroxymethyl", "molecule": "CC(=O)COC(=O)CCO", "product": "CC(=O)COC(=O)[CH-]CO", "deprotonation_enthalpy_ev": 15.440}
{"substituent": "tert-butyl", "molecule": "CC(=O)COC(=O)CC(C)(C)C", "product": "CC(=O)COC(=O)[CH-]C(C)(C)C", "deprotonation_enthalpy_ev": 15.615}